Calculated bonds broken and formed (gas phase, 298.15 K, bond dissociation enthalpies in kcal/mol, from a machine-learned potential, ±0.5 kcal/mol):

CC(CCF)C1CC1 + CCl -> CC1CC1 + CC(Cl)CCF: ΔH -2.9 kcal/mol
  broken: C-C in CC(CCF)C1CC1 97.8, C-Cl in CCl 83.6
  formed: C-C in CC1CC1 98.5, C-Cl in CC(Cl)CCF 85.8

CC(CCF)N(C)C + ClCl -> CC(Cl)N(C)C + FCCCl: ΔH -28.5 kcal/mol
  broken: C-C in CC(CCF)N(C)C 81.4, Cl-Cl in ClCl 57.8
  formed: C-Cl in CC(Cl)N(C)C 83.5, C-Cl in FCCCl 84.2

CC(CCF)[N+](=O)[O-] + O -> O=[N+]([O-])C(CO)CCF + [H][H]: ΔH 21.6 kcal/mol
  broken: C-H in CC(CCF)[N+](=O)[O-] 103.1, O-H in O 118.6
  formed: C-O in O=[N+]([O-])C(CO)CCF 96.0, H-H in [H][H] 104.1